Calculated vibrations (isolated molecules, harmonic)

**C=C(C)NC(=S)NC#N, C5H7N3S**

Vibrational wavenumbers, cm⁻¹: 33, 67, 115, 128, 191, 224, 294, 372, 396, 420, 488, 504, 525, 579, 634, 652, 742, 788, 896, 928, 1027, 1062, 1077, 1089, 1190, 1298, 1372, 1418, 1444, 1492, 1499, 1511, 1610, 1720, 2282, 3035, 3096, 3157, 3181, 3298, 3547, 3626
Zero-point energy: 317.1 kJ/mol
Entropy at 298.15 K (vibrations below 60 cm^-1 counted as 60): 411.9 J/(mol K)
Rotational constants (GHz): 1.607, 1.178, 0.683

**C=C(C)NC(=S)NC(N)=O, C5H9N3OS**

Vibrational wavenumbers, cm⁻¹: 39, 67, 88, 144, 161, 191, 247, 312, 328, 343, 391, 464, 473, 502, 591, 615, 630, 702, 742, 764, 799, 823, 891, 930, 987, 1036, 1063, 1077, 1118, 1186, 1309, 1323, 1417, 1427, 1445, 1491, 1501, 1567, 1636, 1639, 1712, 1767, 3037, 3098, 3152, 3177, 3296, 3388, 3604, 3618, 3730
Zero-point energy: 395.0 kJ/mol
Entropy at 298.15 K (vibrations below 60 cm^-1 counted as 60): 433.4 J/(mol K)
Rotational constants (GHz): 1.568, 0.814, 0.538

**C=C(C)NC(=S)NCCO, C6H12N2OS**

Vibrational wavenumbers, cm⁻¹: 39, 52, 78, 95, 136, 185, 200, 237, 251, 315, 346, 393, 477, 503, 527, 552, 569, 634, 648, 743, 787, 878, 890, 905, 940, 1009, 1034, 1075, 1091, 1105, 1145, 1211, 1262, 1278, 1288, 1343, 1373, 1418, 1420, 1450, 1455, 1473, 1490, 1500, 1524, 1556, 1579, 1700, 3024, 3038, 3068, 3086, 3102, 3142, 3151, 3177, 3270, 3582, 3614, 3867
Zero-point energy: 486.1 kJ/mol
Entropy at 298.15 K (vibrations below 60 cm^-1 counted as 60): 452.6 J/(mol K)
Rotational constants (GHz): 1.388, 0.731, 0.552